# Acidities, computed (isolated molecules, 298.15 K, ±2 kJ/mol)

## CN(C)COC(=O)C(O)[N+](=O)[O-]

| ion formed | atom | deprotonation enthalpy (kJ/mol) |
| --- | --- | --- |
| CN(C)COC(=O)[C-](O)[N+](=O)[O-] | C | 1409.5 |

## CN(C)COC(=O)C(O)c1ccccc1

| ion formed | atom | deprotonation enthalpy (kJ/mol) |
| --- | --- | --- |
| CN(C)COC(=O)[C-](O)c1ccccc1 | C | 1474.9 |
| CN(C)COC(=O)C([O-])c1ccccc1 | O | 1509.1 |

## COC(=O)C(O)C(=O)OCBr

| ion formed | atom | deprotonation enthalpy (kJ/mol) |
| --- | --- | --- |
| COC(=O)[C-](O)C(=O)OCBr | C | 1414.7 |
| COC(=O)C([O-])C(=O)OCBr | O | 1477.4 |

## COC(=O)C(O)C(=O)OCC#N

| ion formed | atom | deprotonation enthalpy (kJ/mol) |
| --- | --- | --- |
| COC(=O)[C-](O)C(=O)OCC#N | C | 1415.6 |
| COC(=O)C([O-])C(=O)OCC#N | O | 1464.6 |
| COC(=O)C(O)C(=O)O[CH-]C#N | C | 1489.1 |